# Electron affinities of radicals (calculated, gas phase, 298.15 K, machine-learned potential, ±0.02 eV)

{"radical": "C=CCOC(=O)[N]CC(=O)OC", "anion": "C=CCOC(=O)[N-]CC(=O)OC", "electron_affinity_ev": 2.970}
{"radical": "C=CCOC(=O)N[CH]C(=O)OC", "anion": "C=CCOC(=O)N[CH-]C(=O)OC", "electron_affinity_ev": 1.588}
{"radical": "C=CCOC(=O)[N]CC(C)=O", "anion": "C=CCOC(=O)[N-]CC(C)=O", "electron_affinity_ev": 3.157}
{"radical": "C=CCOC(=O)N[CH]C(C)=O", "anion": "C=CCOC(=O)N[CH-]C(C)=O", "electron_affinity_ev": 1.776}
{"radical": "[CH2]C(=O)CNC(=O)OCC=C", "anion": "C=CCOC(=O)NCC([CH2-])=O", "electron_affinity_ev": 2.354}
{"radical": "C=CCOC(=O)[N]CC(C)C", "anion": "C=CCOC(=O)[N-]CC(C)C", "electron_affinity_ev": 2.750}
{"radical": "C=CCOC(=O)[N]CC(F)(F)F", "anion": "C=CCOC(=O)[N-]CC(F)(F)F", "electron_affinity_ev": 3.290}
{"radical": "C=CCOC(=O)[N]CC=O", "anion": "C=CCOC(=O)[N-]CC=O", "electron_affinity_ev": 3.215}
{"radical": "C=CCOC(=O)N[CH]C=O", "anion": "C=CCOC(=O)N[CH-]C=O", "electron_affinity_ev": 1.826}
{"radical": "C=CCOC(=O)[N]CCC", "anion": "C=CCOC(=O)[N-]CCC", "electron_affinity_ev": 2.691}